Bond strengths, computed (isolated molecules, 298.15 K, ±0.6 kcal/mol)

CSc1ncc(Cc2ccccc2)cn1:

bond,radicals formed,bond dissociation enthalpy (kcal/mol)
C-S,methyl radical ([CH3]) + [S]c1ncc(Cc2ccccc2)cn1,77.1
C-H,CSc1ncc([CH]c2ccccc2)cn1 + hydrogen atom ([H]),82.6
C-S,C[S] + [c]1ncc(Cc2ccccc2)cn1,86.6
C-C,[CH2]c1cnc(SC)nc1 + phenyl radical ([c]1ccccc1),90.3
C-C,CSc1nc[c]cn1 + benzyl radical ([CH2]c1ccccc1),93.1
C-H,[CH2]Sc1ncc(Cc2ccccc2)cn1 + hydrogen atom ([H]),94.8
C-H,CSc1n[c]c(Cc2ccccc2)cn1 + hydrogen atom ([H]),106.0
C-H,CSc1ncc(Cc2[c]cccc2)cn1 + hydrogen atom ([H]),112.7
C-H,CSc1ncc(Cc2c[c]ccc2)cn1 + hydrogen atom ([H]),112.7
C-H,CSc1ncc(Cc2cc[c]cc2)cn1 + hydrogen atom ([H]),113.0

CC(=O)OCC(C(=O)O)C(=O)NCC(F)(F)F:

bond,radicals formed,bond dissociation enthalpy (kcal/mol)
C-C,[CH2]OC(C)=O + O=C(O)[CH]C(=O)NCC(F)(F)F,81.5
C-C,CC(=O)OC[CH]C(=O)O + O=[C]NCC(F)(F)F,84.2
C-C,CC(=O)OC[CH]C(=O)NCC(F)(F)F + O=[C]O,86.4
C-H,CC(=O)OC[C](C(=O)O)C(=O)NCC(F)(F)F + hydrogen atom ([H]),89.6
C-O,CC([O])=O + [CH2]C(C(=O)O)C(=O)NCC(F)(F)F,90.1
C-C,[CH2]NC(=O)C(COC(C)=O)C(=O)O + F[C](F)F,92.4
C-H,CC(=O)OCC(C(=O)O)C(=O)N[CH]C(F)(F)F + hydrogen atom ([H]),96.4
C-C,methyl radical ([CH3]) + O=[C]OCC(C(=O)O)C(=O)NCC(F)(F)F,97.1
C-H,CC(=O)O[CH]C(C(=O)O)C(=O)NCC(F)(F)F + hydrogen atom ([H]),99.3
C-O,acetyl radical (C[C]=O) + [O]CC(C(=O)O)C(=O)NCC(F)(F)F,99.5
C-H,[CH2]C(=O)OCC(C(=O)O)C(=O)NCC(F)(F)F + hydrogen atom ([H]),99.6
C-N,CC(=O)OCC(C([NH])=O)C(=O)O + [CH2]C(F)(F)F,101.2
C-N,CC(=O)OCC([C]=O)C(=O)O + [NH]CC(F)(F)F,102.6
C-O,CC(=O)OCC([C]=O)C(=O)NCC(F)(F)F + hydroxyl radical ([OH]),111.4
N-H,CC(=O)OCC(C(=O)O)C(=O)[N]CC(F)(F)F + hydrogen atom ([H]),113.3
O-H,CC(=O)OCC(C([O])=O)C(=O)NCC(F)(F)F + hydrogen atom ([H]),113.4
C-F,CC(=O)OCC(C(=O)O)C(=O)NC[C](F)F + fluorine atom ([F]),127.6